## Electron affinities of radicals (computed, isolated molecules, 298.15 K, ±0.019 eV)

radical: anion, electron affinity (eV)
[NH]NC1CSCN1: [NH-]NC1CSCN1, 0.683
N[N]C1CSCN1: N[N-]C1CSCN1, 0.695
[O]N=CNc1cocn1: [O-]N=CNc1cocn1, 2.010
ON=C[N]c1cocn1: ON=C[N-]c1cocn1, 2.128
N#CC1=N[N]CC1: N#CC1=N[N-]CC1, 2.265
CN=N[CH]C#N: CN=N[CH-]C#N, 2.389
[C]#CC1CCCC1CC: [C-]#CC1CCCC1CC, 2.975
[C]#CC(=O)OC: [C-]#CC(=O)OC, 3.770